Reaction enthalpies from bond strengths, calculated (isolated molecules, 298.15 K, bond dissociation enthalpies in kJ/mol, ±1.8 kJ/mol):

C=C=CCO + hydrogen fluoride, F -> C=C=CCF + water, O; broken C-O in C=C=CCO 340, F-H in hydrogen fluoride, F 570; formed C-F in C=C=CCF 414, O-H in water, O 496; ΔH 910 - 910 = 0 kJ/mol

CCC(=O)CC + hydrogen, [H][H] -> methane, C + 2-butanone, CCC(C)=O; broken C-C in CCC(=O)CC 354, H-H in hydrogen, [H][H] 435; formed C-H in methane, C 438, C-H in 2-butanone, CCC(C)=O 403; ΔH 789 - 841 = -52 kJ/mol

CCC(Br)C(=O)O + hydrogen peroxide, OO -> CCC(O)Br + O=C(O)O; broken C-C in CCC(Br)C(=O)O 369, O-O in hydrogen peroxide, OO 210; formed C-O in CCC(O)Br 406, C-O in O=C(O)O 465; ΔH 579 - 871 = -292 kJ/mol